Relaxed molecules, computed positions (Å). Atoms in the order of the SMILES, hydrogens last

**N#C/C=C\C=N\Cc1ccccc1**

N1: at (4.113, -0.488, 3.249)
C2: at (2.996, -0.617, 3.530)
C3: at (1.622, -0.780, 3.892)
C4: at (0.616, -0.331, 3.123)
C5: at (0.809, 0.354, 1.852)
N6: at (-0.206, 0.758, 1.195)
C7: at (0.056, 1.409, -0.080)
C8: at (-0.564, 0.611, -1.198)
C9: at (0.232, 0.037, -2.184)
C10: at (-0.342, -0.715, -3.207)
C11: at (-1.718, -0.903, -3.242)
C12: at (-2.519, -0.335, -2.255)
C13: at (-1.946, 0.420, -1.241)
H14: at (1.429, -1.287, 4.825)
H15: at (-0.407, -0.475, 3.438)
H16: at (1.835, 0.499, 1.499)
H17: at (1.128, 1.539, -0.263)
H18: at (-0.405, 2.398, -0.035)
H19: at (1.305, 0.174, -2.152)
H20: at (0.286, -1.153, -3.969)
H21: at (-2.165, -1.491, -4.032)
H22: at (-3.590, -0.480, -2.278)
H23: at (-2.564, 0.856, -0.468)

Bonds of each atom but hydrogen, with their lengths:
N1: C2 1.159
C2: N1 1.159, C3 1.430
C3: C2 1.430, C4 1.344, H14 1.079
C4: C3 1.344, C5 1.457, H15 1.080
C5: C4 1.457, N6 1.275, H16 1.095
N6: C5 1.275, C7 1.455
C7: N6 1.455, C8 1.507, H17 1.095, H18 1.092
C8: C7 1.507, C9 1.391, C13 1.396
C9: C8 1.391, C10 1.393, H19 1.082
C10: C9 1.393, C11 1.389, H20 1.080
C11: C10 1.389, C12 1.392, H21 1.082
C12: C11 1.392, C13 1.388, H22 1.081
C13: C8 1.396, C12 1.388, H23 1.081

C3=C4 Z: C2 and C5 on the same side
C5=N6 E: C4 and C7 on opposite sides

**C#C/C=C/[C@H]1C[C@@H]1[S@@](C)=O**

C1: at (4.021, 1.156, -2.022)
C2: at (3.101, 1.018, -1.252)
C3: at (2.039, 0.852, -0.319)
C4: at (0.744, 0.855, -0.672)
C5: at (-0.357, 0.677, 0.281)
C6: at (-1.691, 1.338, 0.037)
C7: at (-1.554, -0.136, -0.145)
S8: at (-2.329, -1.174, 1.089)
C9: at (-1.112, -2.491, 1.020)
O10: at (-2.132, -0.484, 2.388)
H11: at (4.825, 1.278, -2.705)
H12: at (2.312, 0.718, 0.720)
H13: at (0.482, 0.994, -1.716)
H14: at (-0.090, 0.577, 1.326)
H15: at (-2.214, 1.673, 0.922)
H16: at (-1.809, 1.941, -0.851)
H17: at (-1.580, -0.551, -1.144)
H18: at (-1.407, -3.238, 1.752)
H19: at (-1.109, -2.926, 0.022)
H20: at (-0.139, -2.074, 1.270)

Bonds of each atom but hydrogen, with their lengths:
C1: C2 1.208, H11 1.062
C2: C1 1.208, C3 1.423
C3: C2 1.423, C4 1.342, H12 1.083
C4: C3 1.342, C5 1.467, H13 1.085
C5: C4 1.467, C6 1.509, C7 1.508, H14 1.083
C6: C5 1.509, C7 1.491, H15 1.081, H16 1.080
C7: C5 1.508, C6 1.491, S8 1.789, H17 1.082
S8: C7 1.789, C9 1.795, O10 1.484
C9: S8 1.795, H18 1.087, H19 1.089, H20 1.088
O10: S8 1.484

C3=C4 E: C2 and C5 on opposite sides